Calculated positions (Å), molecules relaxed and distorted. Atoms in the order of the SMILES, hydrogens last

CC#C/C=C/C=N\c1cccs1

Relaxed:
atom x y z
C1 4.80 0.24 -0.44
C2 3.44 0.15 -0.94
C3 2.30 0.08 -1.35
C4 0.98 -0.01 -1.86
C5 -0.13 0.12 -1.10
C6 -1.45 0.06 -1.71
N7 -2.59 0.09 -1.13
C8 -2.68 0.05 0.26
C9 -2.08 -0.78 1.17
C10 -2.55 -0.57 2.50
C11 -3.49 0.42 2.57
S12 -3.84 1.08 1.03
H13 5.24 1.20 -0.71
H14 5.42 -0.54 -0.87
H15 4.82 0.14 0.64
H16 0.87 -0.21 -2.92
H17 -0.04 0.31 -0.04
H18 -1.47 0.02 -2.79
H19 -1.37 -1.54 0.89
H20 -2.20 -1.12 3.36
H21 -3.99 0.80 3.44

0.87 eV higher:
atom x y z
C1 4.80 0.26 -0.66
C2 3.44 0.15 -0.94
C3 2.30 0.08 -1.35
C4 0.98 -0.01 -1.86
C5 -0.13 0.12 -1.10
C6 -1.45 0.06 -1.71
N7 -2.59 0.09 -1.13
C8 -2.68 0.05 0.26
C9 -2.08 -0.78 1.17
C10 -2.55 -0.57 2.50
C11 -3.49 0.42 2.57
S12 -3.84 1.08 1.03
H13 5.24 1.20 -0.71
H14 5.42 -0.54 -0.87
H15 4.82 0.14 0.64
H16 0.87 -0.21 -2.92
H17 -0.04 0.31 -0.04
H18 -1.47 0.02 -2.79
H19 -1.37 -1.54 0.89
H20 -2.20 -1.12 3.36
H21 -3.99 0.80 3.44

CC(=O)C[C@H](O)/C=C/[S@@](C)=O

Relaxed:
atom x y z
C1 -2.71 0.99 1.96
C2 -1.39 1.35 1.34
O3 -1.32 2.09 0.38
C4 -0.15 0.76 1.97
C5 1.00 0.55 0.98
O6 1.41 1.76 0.40
C7 0.62 -0.50 -0.03
C8 0.64 -0.32 -1.34
S9 0.09 -1.63 -2.41
C10 1.67 -1.87 -3.23
O11 -0.14 -2.82 -1.56
H12 -3.50 1.61 1.55
H13 -2.92 -0.06 1.74
H14 -2.66 1.09 3.04
H15 0.17 1.46 2.75
H16 -0.41 -0.18 2.47
H17 1.85 0.17 1.54
H18 0.61 2.20 0.09
H19 0.31 -1.48 0.34
H20 0.92 0.62 -1.81
H21 1.53 -2.67 -3.95
H22 2.40 -2.16 -2.47
H23 1.97 -0.95 -3.73

0.44 eV higher:
atom x y z
C1 -2.72 0.97 1.96
C2 -1.39 1.37 1.32
O3 -1.31 2.08 0.37
C4 -0.11 0.75 1.98
C5 0.97 0.55 1.00
O6 1.39 1.73 0.42
C7 0.62 -0.51 -0.03
C8 0.62 -0.31 -1.40
S9 0.08 -1.64 -2.44
C10 1.70 -1.85 -3.25
O11 -0.15 -2.86 -1.56
H12 -3.49 1.61 1.56
H13 -2.92 -0.09 1.73
H14 -2.63 1.10 3.02
H15 0.15 1.49 2.73
H16 -0.38 -0.18 2.45
H17 1.80 0.17 1.54
H18 0.62 2.19 0.09
H19 0.29 -1.51 0.32
H20 0.91 0.62 -1.83
H21 1.52 -2.68 -3.99
H22 2.40 -2.16 -2.46
H23 2.01 -0.96 -3.72

C=C(CO/C=C\CCO)c1ccc(Cl)cc1

Relaxed:
atom x y z
C1 -2.68 0.13 1.99
C2 -1.97 0.13 0.86
C3 -2.20 -0.95 -0.17
O4 -0.97 -1.51 -0.63
C5 -0.28 -2.20 0.34
C6 1.05 -2.11 0.44
C7 1.93 -1.21 -0.38
C8 2.19 -1.71 -1.80
O9 1.08 -1.52 -2.66
C10 -0.95 1.16 0.55
C11 -0.71 1.56 -0.77
C12 0.25 2.52 -1.06
C13 0.98 3.08 -0.02
Cl14 2.19 4.27 -0.37
C15 0.78 2.69 1.30
C16 -0.18 1.72 1.57
H17 -3.39 -0.66 2.21
H18 -2.59 0.93 2.72
H19 -2.68 -0.55 -1.06
H20 -2.83 -1.73 0.25
H21 -0.88 -2.84 0.97
H22 1.51 -2.77 1.16
H23 2.89 -1.10 0.13
H24 1.48 -0.22 -0.45
H25 2.47 -2.77 -1.77
H26 3.02 -1.16 -2.23
H27 0.27 -1.64 -2.15
H28 -1.26 1.12 -1.58
H29 0.43 2.83 -2.07
H30 1.38 3.11 2.09
H31 -0.32 1.39 2.59

0.50 eV higher:
atom x y z
C1 -2.66 0.13 2.02
C2 -1.99 0.14 0.87
C3 -2.21 -0.96 -0.17
O4 -0.96 -1.52 -0.62
C5 -0.29 -2.20 0.37
C6 1.05 -2.14 0.44
C7 1.91 -1.19 -0.34
C8 2.19 -1.71 -1.80
O9 1.06 -1.52 -2.67
C10 -0.94 1.13 0.54
C11 -0.68 1.57 -0.82
C12 0.23 2.51 -1.04
C13 1.01 3.10 0.02
Cl14 2.21 4.25 -0.38
C15 0.77 2.71 1.30
C16 -0.19 1.69 1.60
H17 -3.36 -0.66 2.24
H18 -2.60 0.91 2.76
H19 -2.62 -0.54 -1.06
H20 -2.85 -1.74 0.27
H21 -0.88 -2.87 0.96
H22 1.52 -2.76 1.17
H23 2.92 -1.08 0.12
H24 1.52 -0.24 -0.43
H25 2.49 -2.76 -1.79
H26 3.01 -1.14 -2.22
H27 0.28 -1.60 -2.15
H28 -1.27 1.14 -1.62
H29 0.41 2.82 -2.10
H30 1.34 3.13 2.09
H31 -0.30 1.36 2.59

N#C[C@](O)(F)Cc1ccc(N)cc1

Relaxed:
atom x y z
N1 2.11 -4.34 -1.73
C2 1.91 -3.31 -1.25
C3 1.55 -2.01 -0.63
O4 2.18 -1.03 -1.34
F5 2.05 -2.05 0.67
C6 0.03 -1.85 -0.55
C7 -0.33 -0.47 -0.08
C8 -0.32 -0.13 1.27
C9 -0.63 1.15 1.70
C10 -0.95 2.15 0.77
N11 -1.19 3.45 1.19
C12 -0.96 1.82 -0.59
C13 -0.66 0.53 -1.00
H14 1.76 -0.19 -1.09
H15 -0.37 -2.03 -1.54
H16 -0.35 -2.62 0.12
H17 -0.07 -0.89 2.01
H18 -0.61 1.39 2.75
H19 -1.52 3.54 2.14
H20 -1.74 4.00 0.56
H21 -1.21 2.58 -1.32
H22 -0.69 0.30 -2.06

7.60 eV higher:
atom x y z
N1 2.09 -4.40 -1.81
C2 1.99 -3.22 -1.22
C3 1.38 -2.16 -0.64
O4 2.27 -0.99 -1.38
F5 2.15 -2.05 0.60
C6 -0.04 -1.86 -0.59
C7 -0.26 -0.54 -0.10
C8 -0.42 -0.02 1.28
C9 -0.68 1.21 1.64
C10 -0.98 2.24 0.81
N11 -1.25 3.31 1.18
C12 -1.05 1.92 -0.65
C13 -0.60 0.49 -1.04
H14 1.80 -0.13 -1.06
H15 -0.28 -2.00 -1.56
H16 -0.28 -2.57 0.09
H17 -0.20 -0.87 2.02
H18 -0.60 1.39 2.79
H19 -1.61 3.52 2.07
H20 -1.78 4.06 0.68
H21 -1.19 2.53 -1.31
H22 -0.84 0.26 -2.00

O=C(COC(F)(F)F)NC[N+](=O)[O-]

2.55 eV higher:
atom x y z
O1 0.02 1.26 -1.80
C2 0.01 0.73 -0.63
C3 -0.70 1.18 0.53
O4 -0.48 0.33 1.57
C5 -1.23 0.75 2.66
F6 -2.58 0.76 2.52
F7 -1.08 2.05 3.11
F8 -1.09 -0.06 3.52
N9 0.94 -0.28 -0.45
C10 1.56 -0.95 -1.52
N11 0.58 -1.94 -2.35
O12 1.23 -2.46 -3.32
O13 -0.59 -2.14 -1.87
H14 -0.46 2.25 0.56
H15 -1.81 1.26 0.16
H16 0.81 -0.90 0.49
H17 2.30 -1.62 -1.13
H18 1.90 -0.36 -2.29

Relaxed:
atom x y z
O1 0.09 1.30 -1.77
C2 0.13 0.74 -0.70
C3 -0.70 1.26 0.45
O4 -0.48 0.44 1.61
C5 -1.21 0.77 2.69
F6 -2.52 0.68 2.45
F7 -0.98 2.02 3.09
F8 -0.90 -0.06 3.66
N9 0.91 -0.35 -0.44
C10 1.56 -1.00 -1.51
N11 0.63 -1.95 -2.26
O12 1.14 -2.52 -3.21
O13 -0.52 -2.08 -1.87
H14 -0.41 2.29 0.65
H15 -1.75 1.22 0.15
H16 0.75 -0.84 0.43
H17 2.38 -1.62 -1.17
H18 1.89 -0.29 -2.25

CP(C)[C@H](CC=O)C[S@@](C)=O

0.16 eV higher:
atom x y z
C1 1.67 1.57 1.52
P2 0.56 0.18 2.00
C3 -0.87 1.19 2.56
C4 -0.08 -0.30 0.32
C5 -1.19 -1.34 0.46
C6 -2.28 -1.24 -0.58
O7 -2.42 -0.31 -1.34
C8 1.08 -0.82 -0.53
S9 0.64 -1.43 -2.19
C10 0.38 0.18 -2.95
O11 1.90 -1.97 -2.75
H12 1.92 2.14 2.42
H13 2.60 1.19 1.10
H14 1.19 2.24 0.80
H15 -0.58 1.72 3.47
H16 -1.19 1.91 1.81
H17 -1.72 0.55 2.82
H18 -0.50 0.60 -0.15
H19 -0.79 -2.35 0.44
H20 -1.71 -1.25 1.42
H21 -3.00 -2.08 -0.59
H22 1.53 -1.70 -0.06
H23 1.86 -0.08 -0.68
H24 0.19 -0.01 -4.00
H25 1.29 0.76 -2.83
H26 -0.57 0.71 -2.45

Relaxed:
atom x y z
C1 1.67 1.57 1.52
P2 0.56 0.18 2.00
C3 -0.87 1.19 2.56
C4 -0.08 -0.30 0.32
C5 -1.19 -1.34 0.46
C6 -2.28 -1.24 -0.58
O7 -2.42 -0.31 -1.34
C8 1.08 -0.82 -0.53
S9 0.64 -1.43 -2.19
C10 0.38 0.18 -2.95
O11 1.90 -1.97 -2.75
H12 1.92 2.14 2.42
H13 2.60 1.19 1.10
H14 1.19 2.24 0.80
H15 -0.58 1.72 3.47
H16 -1.19 1.91 1.81
H17 -1.72 0.55 2.82
H18 -0.50 0.60 -0.15
H19 -0.79 -2.35 0.44
H20 -1.71 -1.25 1.42
H21 -3.00 -2.08 -0.59
H22 1.53 -1.70 -0.06
H23 1.86 -0.08 -0.68
H24 0.19 -0.01 -4.00
H25 1.29 0.76 -2.83
H26 -0.48 0.66 -2.50